# Computed electron affinities of radicals (gas phase, 298.15 K, machine-learned potential, ±0.5 kcal/mol)

radical	anion	electron affinity (kcal/mol)
[O]c1cccc(O)n1	[O-]c1cccc(O)n1	62.5